Computed geometry and vibrations (gas phase, Å, at the energy minimum)

CC(=O)NC[C@H](c1c[nH]c(Br)n1)[C@H]1CCC[C@H](OC(F)(F)F)C1, C14H19BrF3N3O2:

Vibrational wavenumbers, cm⁻¹: 10, 22, 25, 40, 50, 51, 66, 67, 75, 116, 123, 157, 164, 175, 209, 219, 258, 266, 296, 311, 326, 355, 364, 404, 439, 447, 452, 454, 487, 504, 528, 565, 580, 617, 624, 658, 665, 687, 688, 707, 715, 754, 785, 801, 833, 864, 884, 893, 908, 932, 943, 981, 991, 1000, 1017, 1030, 1054, 1058, 1067, 1071, 1094, 1110, 1124, 1155, 1164, 1171, 1181, 1198, 1226, 1253, 1256, 1269, 1284, 1292, 1301, 1309, 1313, 1335, 1341, 1356, 1370, 1383, 1393, 1398, 1401, 1408, 1413, 1418, 1427, 1476, 1479, 1480, 1489, 1492, 1495, 1499, 1501, 1513, 1572, 1599, 1728, 3006, 3017, 3022, 3040, 3042, 3047, 3053, 3066, 3073, 3088, 3091, 3099, 3116, 3133, 3135, 3146, 3278, 3602, 3674
Zero-point energy: 880.6 kJ/mol
Entropy at 298.15 K (vibrations below 60 cm^-1 counted as 60): 667.1 J/(mol K)
Rotational constants (GHz): 0.233, 0.155, 0.113

42
CC(=O)NC[C@H](c1c[nH]c(Br)n1)[C@H]1CCC[C@H](OC(F)(F)F)C1
C 0.1580 0.2326 -4.0261
C 0.3234 -0.8538 -2.9909
O 1.3697 -1.4797 -2.8805
N -0.7601 -1.0733 -2.2132
C -0.7794 -2.0587 -1.1545
C -0.8594 -1.4866 0.2659
C -2.1285 -0.7170 0.4917
C -2.7921 -0.5198 1.6707
N -3.8573 0.3018 1.3718
C -3.7899 0.5553 0.0472
Br -5.0507 1.6273 -0.7993
N -2.7754 -0.0290 -0.5269
C 0.3696 -0.6861 0.7478
C 1.6719 -1.4735 0.6151
C 2.8246 -0.7148 1.2667
C 2.9736 0.6760 0.6583
C 1.6799 1.4646 0.7272
O 1.4733 1.7243 2.1489
C 0.4976 2.5551 2.5035
F -0.7232 1.9906 2.4577
F 0.7012 2.9353 3.7575
F 0.4301 3.6532 1.7406
C 0.5277 0.6916 0.1039
H 0.1070 -0.2302 -5.0100
H -0.7365 0.8322 -3.8704
H 1.0378 0.8710 -4.0042
H -1.5486 -0.4482 -2.2573
H 0.1227 -2.6555 -1.2646
H -1.6388 -2.7154 -1.3024
H -0.9046 -2.3667 0.9167
H -2.6038 -0.8682 2.6696
H -4.5528 0.6566 2.0023
H 0.1962 -0.5143 1.8161
H 1.5591 -2.4565 1.0802
H 1.8953 -1.6360 -0.4428
H 2.6452 -0.6217 2.3399
H 3.7569 -1.2665 1.1434
H 3.2390 0.5853 -0.3977
H 3.7654 1.2390 1.1525
H 1.7973 2.4310 0.2387
H 0.7766 0.5856 -0.9527
H -0.3980 1.2633 0.1598

CC(=O)NC[C@H](c1c[nH]c(Br)n1)[C@@H]1CCC[C@H](OC(F)(F)F)C1, C14H19BrF3N3O2:

Vibrational wavenumbers, cm⁻¹: 14, 14, 22, 27, 37, 48, 57, 64, 73, 96, 106, 126, 152, 177, 190, 211, 240, 289, 296, 310, 316, 324, 331, 390, 438, 442, 463, 467, 474, 485, 512, 514, 522, 606, 627, 631, 651, 656, 676, 682, 724, 734, 775, 805, 849, 875, 884, 898, 908, 954, 962, 976, 984, 1006, 1028, 1031, 1059, 1060, 1067, 1089, 1104, 1116, 1126, 1144, 1171, 1173, 1180, 1195, 1226, 1249, 1262, 1286, 1287, 1296, 1304, 1310, 1313, 1333, 1342, 1353, 1358, 1374, 1382, 1394, 1402, 1405, 1409, 1416, 1434, 1472, 1475, 1481, 1489, 1493, 1494, 1498, 1498, 1513, 1555, 1601, 1738, 2986, 3021, 3030, 3039, 3041, 3045, 3057, 3058, 3086, 3086, 3090, 3096, 3103, 3142, 3146, 3147, 3277, 3654, 3674
Zero-point energy: 878.3 kJ/mol
Entropy at 298.15 K (vibrations below 60 cm^-1 counted as 60): 681.1 J/(mol K)
Rotational constants (GHz): 0.315, 0.084, 0.071

42
CC(=O)NC[C@H](c1c[nH]c(Br)n1)[C@@H]1CCC[C@H](OC(F)(F)F)C1
C 0.7655 4.8818 -1.5870
C 1.0129 3.4210 -1.3017
O 1.4671 2.6649 -2.1461
N 0.7247 3.0066 -0.0427
C 0.8389 1.6113 0.3249
C -0.3373 0.7814 -0.1952
C -1.6297 1.3513 0.3039
C -2.8502 1.3591 -0.3122
N -3.7138 1.9708 0.5726
C -2.9782 2.3046 1.6572
Br -3.7470 3.1740 3.1109
N -1.7269 1.9580 1.5482
C -0.2140 -0.7175 0.1413
C -0.1405 -1.0203 1.6373
C -0.1337 -2.5268 1.8765
C 1.0193 -3.1986 1.1360
C 0.9615 -2.8643 -0.3408
O 2.1329 -3.4208 -0.9953
C 1.9015 -4.4506 -1.8044
F 3.0541 -4.8809 -2.2869
F 1.2996 -5.4782 -1.1831
F 1.1103 -4.1309 -2.8404
C 0.9640 -1.3695 -0.5851
H 0.1459 4.9614 -2.4767
H 0.2867 5.4032 -0.7608
H 1.7201 5.3566 -1.8026
H 0.2115 3.6142 0.5697
H 1.7688 1.2351 -0.0949
H 0.8880 1.5602 1.4097
H -0.3322 0.8708 -1.2848
H -3.1738 1.0038 -1.2735
H -4.6918 2.1564 0.4461
H -1.1308 -1.1870 -0.2379
H -0.9756 -0.5521 2.1594
H 0.7755 -0.5913 2.0536
H -1.0824 -2.9501 1.5329
H -0.0612 -2.7431 2.9424
H 0.9965 -4.2800 1.2685
H 1.9741 -2.8379 1.5268
H 0.0700 -3.3075 -0.7899
H 1.9122 -0.9689 -0.2190
H 0.9175 -1.1703 -1.6568

C1CC[C@H]2COCC[C@]23CNCC[C@H]3C1, C13H23NO:

Vibrational wavenumbers, cm⁻¹: 97, 113, 135, 157, 204, 228, 272, 287, 298, 320, 341, 368, 388, 428, 449, 455, 488, 504, 538, 555, 593, 670, 716, 755, 805, 828, 853, 869, 889, 904, 911, 942, 958, 965, 984, 1000, 1004, 1036, 1052, 1062, 1081, 1089, 1115, 1119, 1138, 1152, 1154, 1164, 1186, 1201, 1213, 1236, 1237, 1248, 1263, 1282, 1287, 1300, 1314, 1319, 1331, 1337, 1350, 1366, 1370, 1376, 1380, 1390, 1393, 1398, 1405, 1412, 1423, 1430, 1472, 1483, 1489, 1492, 1494, 1498, 1509, 1510, 1514, 1517, 1524, 2917, 2927, 2973, 2983, 2990, 2999, 3021, 3027, 3031, 3032, 3041, 3056, 3060, 3074, 3075, 3076, 3081, 3091, 3094, 3102, 3108, 3114, 3540
Zero-point energy: 925.9 kJ/mol
Entropy at 298.15 K (vibrations below 60 cm^-1 counted as 60): 453.6 J/(mol K)
Rotational constants (GHz): 0.725, 0.668, 0.427

38
C1CC[C@H]2COCC[C@]23CNCC[C@H]3C1
C -2.6143 1.3904 0.1900
C -2.4961 0.3801 1.3310
C -1.8832 -0.9621 0.9303
C -0.3543 -1.0150 1.0601
C 0.0973 -2.4769 1.0998
O -0.0257 -3.1104 -0.1581
C 0.8447 -2.4974 -1.0931
C 0.4900 -1.0367 -1.3111
C 0.4612 -0.2313 -0.0011
C 1.8950 -0.0758 0.5467
N 2.7516 0.6372 -0.3873
C 2.3190 2.0192 -0.5234
C 0.9063 2.0348 -1.0737
C -0.0703 1.2149 -0.2215
C -1.4772 1.3214 -0.8255
H -3.5560 1.2303 -0.3398
H -2.6673 2.3972 0.6107
H -1.8941 0.8033 2.1393
H -3.4884 0.2163 1.7542
H -2.2791 -1.7340 1.5939
H -2.1962 -1.2501 -0.0755
H -0.1103 -0.5866 2.0413
H -0.5315 -3.0388 1.7891
H 1.1331 -2.5621 1.4489
H 1.8813 -2.6046 -0.7506
H 0.7403 -3.0561 -2.0211
H 1.2135 -0.5964 -1.9969
H -0.4877 -1.0093 -1.7916
H 2.3460 -1.0467 0.7397
H 1.8203 0.4484 1.5146
H 3.7089 0.5996 -0.0665
H 2.9984 2.5405 -1.1975
H 2.3315 2.5475 0.4440
H 0.5441 3.0642 -1.1188
H 0.9126 1.6524 -2.0972
H -0.0909 1.6835 0.7725
H -1.5214 2.2186 -1.4473
H -1.6513 0.4906 -1.5086

C1CC[C@H]2COCC[C@@]23CNCC[C@H]3C1, C13H23NO:

Vibrational wavenumbers, cm⁻¹: 101, 113, 128, 169, 203, 232, 268, 285, 300, 326, 341, 374, 393, 413, 442, 458, 486, 500, 529, 558, 605, 636, 698, 754, 808, 823, 834, 874, 886, 903, 929, 940, 961, 974, 988, 1003, 1027, 1036, 1046, 1078, 1083, 1090, 1098, 1114, 1142, 1146, 1162, 1169, 1180, 1189, 1217, 1238, 1241, 1246, 1257, 1264, 1295, 1305, 1319, 1322, 1332, 1338, 1354, 1370, 1373, 1377, 1384, 1386, 1391, 1394, 1404, 1410, 1426, 1429, 1472, 1485, 1489, 1493, 1497, 1499, 1506, 1509, 1513, 1517, 1524, 2939, 2967, 2975, 2990, 2998, 3004, 3021, 3026, 3029, 3032, 3035, 3045, 3060, 3067, 3076, 3080, 3087, 3091, 3092, 3098, 3103, 3117, 3534
Zero-point energy: 926.2 kJ/mol
Entropy at 298.15 K (vibrations below 60 cm^-1 counted as 60): 453.4 J/(mol K)
Rotational constants (GHz): 0.723, 0.669, 0.427

38
C1CC[C@H]2COCC[C@@]23CNCC[C@H]3C1
C -2.4067 -1.2031 -0.7642
C -2.7367 -0.9580 0.7076
C -1.6192 -0.2875 1.5065
C -0.8899 0.8484 0.7769
C -0.5414 1.9274 1.8028
O 0.0395 3.0792 1.2348
C 1.2422 2.7515 0.5643
C 1.0050 1.7473 -0.5447
C 0.3573 0.4375 -0.0519
C 1.3722 -0.3561 0.7896
N 2.5606 -0.6687 0.0011
C 2.2258 -1.5754 -1.0909
C 1.2518 -0.8759 -2.0243
C -0.0184 -0.4103 -1.2948
C -0.9553 -1.6015 -1.0380
H -2.6307 -0.3064 -1.3467
H -3.0758 -1.9781 -1.1416
H -3.6416 -0.3494 0.7674
H -2.9764 -1.9091 1.1880
H -0.9031 -1.0397 1.8340
H -2.0556 0.1108 2.4268
H -1.5870 1.3187 0.0732
H -1.4541 2.2611 2.2949
H 0.1221 1.5144 2.5761
H 1.6294 3.6847 0.1602
H 1.9741 2.3692 1.2866
H 1.9568 1.5361 -1.0280
H 0.3394 2.2041 -1.2824
H 1.6827 0.2202 1.6606
H 0.9002 -1.2739 1.1628
H 3.2531 -1.0964 0.6002
H 3.1394 -1.8337 -1.6259
H 1.7795 -2.5127 -0.7237
H 0.9730 -1.5491 -2.8370
H 1.7600 -0.0232 -2.4745
H -0.5601 0.2553 -1.9768
H -0.9309 -2.2202 -1.9379
H -0.5814 -2.2373 -0.2311

CSc1cocc1C(N)=O, C6H7NO2S:

Vibrational wavenumbers, cm⁻¹: 45, 74, 152, 173, 201, 225, 270, 299, 362, 385, 493, 546, 566, 608, 637, 680, 736, 747, 774, 856, 890, 980, 998, 1063, 1083, 1107, 1193, 1230, 1257, 1358, 1369, 1409, 1473, 1495, 1546, 1614, 1640, 1750, 3048, 3139, 3156, 3294, 3298, 3573, 3712
Zero-point energy: 332.0 kJ/mol
Entropy at 298.15 K (vibrations below 60 cm^-1 counted as 60): 412.3 J/(mol K)
Rotational constants (GHz): 1.702, 0.968, 0.625

17
CSc1cocc1C(N)=O
C -0.7201 -0.8483 2.6766
S -1.3036 -0.2622 1.0818
C 0.2171 0.1630 0.3353
C 1.4292 0.3107 0.9321
O 2.3715 0.6880 0.0197
C 1.7460 0.7865 -1.1686
C 0.4284 0.4743 -1.0601
C -0.4725 0.4624 -2.2356
N -1.6803 -0.1378 -2.0618
O -0.1393 0.9700 -3.2916
H -0.0115 -1.6634 2.5491
H -0.2681 -0.0368 3.2423
H -1.5974 -1.2056 3.2088
H 1.7715 0.1988 1.9430
H 2.3378 1.0742 -2.0173
H -2.2491 -0.2427 -2.8827
H -1.8596 -0.7312 -1.2710

COC(CP(C)C)(OC)C1CCC1, C10H21O2P:

Vibrational wavenumbers, cm⁻¹: 41, 82, 91, 102, 116, 122, 134, 173, 191, 208, 217, 220, 235, 250, 264, 277, 303, 327, 370, 388, 442, 558, 614, 642, 688, 718, 726, 783, 785, 793, 832, 861, 896, 914, 925, 947, 965, 970, 986, 1014, 1044, 1089, 1104, 1148, 1157, 1181, 1184, 1195, 1208, 1217, 1224, 1254, 1263, 1266, 1270, 1283, 1294, 1304, 1315, 1331, 1393, 1445, 1467, 1468, 1469, 1476, 1478, 1480, 1486, 1492, 1505, 1508, 1516, 1521, 1526, 3020, 3022, 3024, 3028, 3032, 3055, 3064, 3073, 3077, 3092, 3097, 3098, 3108, 3108, 3117, 3127, 3130, 3135, 3137, 3138, 3143
Zero-point energy: 786.9 kJ/mol
Entropy at 298.15 K (vibrations below 60 cm^-1 counted as 60): 528.1 J/(mol K)
Rotational constants (GHz): 0.861, 0.541, 0.428

34
COC(CP(C)C)(OC)C1CCC1
C -0.9303 2.7184 0.8639
O -0.6027 1.3922 1.2352
C 0.1970 0.6732 0.3133
C -0.4634 0.5951 -1.0616
P 0.4770 -0.3286 -2.3668
C -0.2806 -2.0032 -2.2594
C -0.5011 0.2800 -3.8020
O 1.4121 1.3468 0.0822
C 2.2665 1.4871 1.2023
C 0.3679 -0.7092 0.9284
C -0.9176 -1.5375 1.1711
C -0.2751 -2.0838 2.4626
C 0.6928 -0.8837 2.4352
H -0.0577 3.2514 0.4857
H -1.2887 3.2070 1.7657
H -1.7218 2.7428 0.1126
H -1.4742 0.1921 -0.9580
H -0.5456 1.6137 -1.4454
H -0.0282 -2.5464 -3.1704
H 0.1309 -2.5582 -1.4186
H -1.3674 -1.9619 -2.1639
H -1.5752 0.1728 -3.6376
H -0.2239 -0.2841 -4.6918
H -0.2731 1.3296 -3.9832
H 2.7636 0.5471 1.4441
H 1.7213 1.8418 2.0782
H 3.0164 2.2212 0.9215
H 1.0838 -1.2641 0.3175
H -1.2209 -2.2498 0.4076
H -1.7479 -0.8716 1.4000
H 0.2483 -3.0212 2.2796
H -0.9150 -2.1975 3.3342
H 0.3034 -0.0460 3.0090
H 1.7296 -1.0653 2.7087